## Calculated geometry (isolated molecules, Å, at the energy minimum)

23
C9H11NO2
N 0.3491 -2.7776 0.3963
H 0.7043 0.1957 3.7028
C 1.0691 1.2644 1.7375
C 0.8039 -0.2023 -0.8576
C 0.4124 1.2542 -0.6487
O -1.7356 -1.9534 0.7458
C -0.6909 -1.9493 0.1287
C -1.0960 1.1918 -0.4104
H -2.5230 -0.3904 -0.9316
H -1.2878 0.9836 0.6434
H 0.6139 1.7610 -1.5988
H -1.6330 0.2863 -2.3062
C 0.8718 0.6912 2.7791
C -1.5628 -0.0002 -1.2561
H -0.3017 -1.6818 -1.9437
C -0.4555 -1.0324 -1.0816
H -1.5995 2.1201 -0.6723
H 1.0023 2.9685 0.5189
O 1.9311 -0.6377 -0.8195
H 0.3000 -3.3031 1.2506
H 1.2563 -2.5487 0.0238
H 2.3116 1.8480 0.1592
C 1.2602 1.9121 0.4402

Structure: C#CC[C@@H]1CC[C@H](C(N)=O)C1=O

26
C11H14O
H -0.5178 -1.4919 -1.6439
H 1.7859 0.5089 -1.4446
O -1.1631 1.5519 0.8148
H -0.7402 1.5207 -1.9364
H 2.5115 -1.1836 2.0054
H 1.8519 -1.2049 -1.0443
H 2.0367 1.6562 0.8825
C -0.5782 0.8307 0.0452
C -3.2590 -1.8858 -0.3368
C 1.4538 0.6289 2.7419
H -3.5681 -2.7758 0.1523
C -0.9908 0.5947 -1.4078
C 1.2055 -0.3299 -1.0510
H 1.6867 1.4990 3.3350
C -0.0673 -0.5263 -1.8825
H -3.0173 1.2116 -1.0957
C 0.6844 0.0282 0.3425
H -2.7713 0.3306 -2.6004
H 3.5929 0.2603 2.2457
C 1.6486 0.7179 1.2593
H 0.3256 -0.8909 0.8253
C -2.4954 0.3665 -1.5458
H 0.6109 0.0535 3.0937
C -2.9318 -0.8658 -0.8894
H 0.1146 -0.4956 -2.9550
C 2.5912 -0.1092 2.0901

Structure: C#CC[C@@H]1CC[C@@H](C2CC2)C1=O

26
C11H14O
C 0.2583 -0.9213 1.6342
H 2.4978 -1.2957 -0.0394
H 1.0822 -1.1012 2.3276
C -0.8610 -0.7702 -3.0368
C 0.4425 -1.7853 0.3779
H 2.2642 -0.5878 -2.3766
C 1.5216 -1.2558 -1.9391
C 0.2219 -0.9913 -2.5557
C -1.2597 2.4740 0.4647
H -0.4870 -1.8204 -0.1929
C 1.2949 0.4292 -0.0557
O 1.8210 1.3605 -0.6130
H -0.6730 -1.1287 2.1583
C -1.0176 1.0022 0.5929
H -1.8038 -0.5726 -3.4825
H 0.7298 -2.8093 0.6087
H -0.4556 3.1319 0.7581
C 0.3179 0.5176 1.1118
H -1.8482 2.8206 -0.3704
H -1.6219 1.8217 2.5617
H 0.6897 1.2334 1.8462
C 1.5056 -1.0395 -0.4267
H -1.4684 0.3758 -0.1667
C -1.9578 1.6869 1.5437
H 1.8227 -2.2793 -2.1649
H -3.0159 1.5046 1.4345

Structure: C#CC[C@@H]1CC[C@H](C2CC2)C1=O

24
C10H12O2
H 0.5149 2.3925 0.0132
H 1.8015 -0.6997 -2.1429
H 0.0208 -0.8882 2.1749
C 2.2283 1.3561 -2.2306
H 2.7076 -0.0775 -0.7809
C 2.4784 2.3649 -2.8410
C 0.6001 0.3186 -0.6866
O 0.5236 -2.0656 -0.2437
C -0.5734 -0.5502 1.3203
H -1.5410 1.2899 0.7602
H 2.7037 3.2471 -3.3863
H -0.2269 0.5213 -1.3775
H -3.1480 -2.9846 1.1418
C -2.3195 -2.4157 0.7405
H -1.5772 -2.9604 0.1756
H -0.6136 1.4398 2.2527
C -1.9406 -1.1693 1.3998
C -0.6225 0.9843 1.2649
C 0.5838 1.3822 0.4083
C 0.2092 -0.9412 0.0642
H -2.5177 -0.8671 2.2686
C 1.8935 0.1536 -1.4713
H 1.5053 1.3132 0.9937
O -2.6904 -1.1439 0.1824

Structure: C#CC[C@@H]1CC[C@@H]([C@@H]2CO2)C1=O